**Conformers (calculated, isolated molecules, atoms numbered as in the SMILES, hydrogens last, ±0.1 kcal/mol)**

**NC(=O)COC(=O)CB(O)O**

conformer: shape | energy above the lowest (kcal/mol)
- 1: H12-N1-C2-O3 166°; N1-C2-C4-O5 167°; C2-C4-O5-C6 -69°; C4-O5-C6-O7 -7°; O5-C6-C8-B9 -78°; hydrogen bond O11-H···O3 1.82 Å | 0.00
- 2: H12-N1-C2-O3 -178°; N1-C2-C4-O5 -3°; C2-C4-O5-C6 176°; C4-O5-C6-O7 0°; O5-C6-C8-B9 145°; hydrogen bond O11-H···O7 1.95 Å | 2.07
- 3: H12-N1-C2-O3 -176°; N1-C2-C4-O5 12°; C2-C4-O5-C6 84°; C4-O5-C6-O7 -1°; O5-C6-C8-B9 132°; hydrogen bond O11-H···O7 2.00 Å | 5.82
- 4: H12-N1-C2-O3 179°; N1-C2-C4-O5 66°; C2-C4-O5-C6 -88°; C4-O5-C6-O7 3°; O5-C6-C8-B9 -82°; hydrogen bond N1-H···O7 2.06 Å | 8.28

**FC(F)c1nc(OC(F)(F)F)no1**

- 1: F1-C2-C4-N5 -125°; N5-C6-O7-C8 -178°; C6-O7-C8-F9 179° | 0.00
- 2: F1-C2-C4-N5 -121°; N5-C6-O7-C8 0°; C6-O7-C8-F9 -180° | 0.35
- 3: F1-C2-C4-N5 -119°; N5-C6-O7-C8 18°; C6-O7-C8-F9 -68° | 0.38

**O=C([C@@H]1CCN1)n1ccc2cc3cnccc3cc21**

- 1: O1-C2-C3-C4 103°; O1-C2-N7-C8 -179° | 0.00
- 2: O1-C2-C3-C4 103°; O1-C2-N7-C8 -1° | 1.29
- 3: O1-C2-C3-C4 -7°; O1-C2-N7-C8 179° | 1.86
- 4: O1-C2-C3-C4 -10°; O1-C2-N7-C8 -177° | 2.61

**CO[C@@H]1NC[C@@H](P(C)C)O1**

- 1: C1-O2-C3-N4 -172°; C5-C6-P7-C8 72° | 0.00
- 2: C1-O2-C3-N4 -178°; C5-C6-P7-C8 170° | 0.20
- 3: C1-O2-C3-N4 -172°; C5-C6-P7-C8 -74° | 0.92
- 4: C1-O2-C3-N4 -69°; C5-C6-P7-C8 65° | 1.05
- 5: C1-O2-C3-N4 -177°; C5-C6-P7-C8 -80° | 1.72

**CO[C@@H]1NC[C@H](P(C)C)O1**

- 1: C1-O2-C3-N4 -175°; C5-C6-P7-C8 -173° | 0.00
- 2: C1-O2-C3-N4 -71°; C5-C6-P7-C8 -72° | 0.71
- 3: C1-O2-C3-N4 -175°; C5-C6-P7-C8 -72° | 1.13
- 4: C1-O2-C3-N4 179°; C5-C6-P7-C8 173° | 1.26
- 5: C1-O2-C3-N4 -173°; C5-C6-P7-C8 86° | 1.59

**O=C(O)N(Cc1ccccc1)C(F)F**

- 1: O1-C2-O3-H15 0°; O1-C2-N4-C5 -1°; C2-N4-C5-C6 84°; N4-C5-C6-C7 92°; C2-N4-C12-F13 -133° | 0.00
- 2: O1-C2-O3-H15 -1°; O1-C2-N4-C5 179°; C2-N4-C5-C6 92°; N4-C5-C6-C7 104°; C2-N4-C12-F13 115° | 0.62
- 3: O1-C2-O3-H15 0°; O1-C2-N4-C5 -3°; C2-N4-C5-C6 121°; N4-C5-C6-C7 133°; C2-N4-C12-F13 61° | 3.54
- 4: O1-C2-O3-H15 164°; O1-C2-N4-C5 164°; C2-N4-C5-C6 70°; N4-C5-C6-C7 48°; C2-N4-C12-F13 -134° | 4.16